## Conformers, calculated (gas phase, atoms numbered as in the SMILES, hydrogens last, ±0.004 eV)

### COC(=O)CNC(=O)CCF

{"conformer": "1", "shape": "C1-O2-C3-O4 0°; O2-C3-C5-N6 179°; C3-C5-N6-C7 175°; C5-N6-C7-O8 3°; N6-C7-C9-C10 130°", "energy_above_the_lowest_ev": 0.000}
{"conformer": "2", "shape": "C1-O2-C3-O4 1°; O2-C3-C5-N6 173°; C3-C5-N6-C7 -71°; C5-N6-C7-O8 -16°; N6-C7-C9-C10 -57°", "energy_above_the_lowest_ev": 0.010}
{"conformer": "3", "shape": "C1-O2-C3-O4 0°; O2-C3-C5-N6 180°; C3-C5-N6-C7 -179°; C5-N6-C7-O8 0°; N6-C7-C9-C10 179°", "energy_above_the_lowest_ev": 0.025}
{"conformer": "4", "shape": "C1-O2-C3-O4 1°; O2-C3-C5-N6 174°; C3-C5-N6-C7 -78°; C5-N6-C7-O8 -15°; N6-C7-C9-C10 170°", "energy_above_the_lowest_ev": 0.061}
{"conformer": "5", "shape": "C1-O2-C3-O4 2°; O2-C3-C5-N6 11°; C3-C5-N6-C7 70°; C5-N6-C7-O8 10°; N6-C7-C9-C10 58°", "energy_above_the_lowest_ev": 0.075}

### C#CC/C=C(\C1CC1)N(C)C

{"conformer": "1", "shape": "C2-C3-C4-C5 -109°; C4-C5-C6-C7 62°; C4-C5-N9-C10 133°", "energy_above_the_lowest_ev": 0.000}
{"conformer": "2", "shape": "C2-C3-C4-C5 129°; C4-C5-C6-C7 138°; C4-C5-N9-C10 130°", "energy_above_the_lowest_ev": 0.022}
{"conformer": "3", "shape": "C2-C3-C4-C5 119°; C4-C5-C6-C7 66°; C4-C5-N9-C10 130°", "energy_above_the_lowest_ev": 0.023}

### CS(=O)(=O)c1nc(C#N)cnc1Sc1cncnn1

{"conformer": "1", "shape": "C1-S2-C5-N6 6°; N11-C12-S13-C14 -106°; C12-S13-C14-C15 -164°", "energy_above_the_lowest_ev": 0.000}
{"conformer": "2", "shape": "C1-S2-C5-N6 18°; N11-C12-S13-C14 20°; C12-S13-C14-C15 -119°", "energy_above_the_lowest_ev": 0.001}
{"conformer": "3", "shape": "C1-S2-C5-N6 57°; N11-C12-S13-C14 -126°; C12-S13-C14-C15 -174°", "energy_above_the_lowest_ev": 0.011}